**Isomers of C6H4F3NO2 (computed, gas phase, 298.15 K, from a machine-learned potential, ±0.01 eV)**

isomer	ΔH relative to the lowest isomer listed (eV)
N#C[C@H]1C[C@H](C(F)(F)F)C(=O)O1	0.000
N#C[C@H]1C[C@@H](C(F)(F)F)C(=O)O1	0.038